Calculated positions (Å), a relaxed molecule. Atoms in the order of the SMILES, hydrogens last

atom x y z
C1 1.500 2.211 0.011
C2 0.826 1.236 -0.904
O3 0.827 1.271 -2.104
O4 0.190 0.269 -0.201
C5 -0.487 -0.701 -1.008
N6 -1.154 -1.688 -0.220
C7 -1.087 -1.627 1.046
C8 -1.764 -2.630 1.832
N9 -2.284 -3.405 2.516
H10 0.758 2.677 0.657
H11 2.212 1.690 0.646
H12 2.006 2.964 -0.580
H13 -1.225 -0.205 -1.635
H14 0.230 -1.203 -1.655
H15 -0.551 -0.860 1.597

SMILES: CC(=O)OC/N=C/C#N